**Computed proton affinities (isolated molecules, 298.15 K, ±0.03 eV)**

**COCC(=CCN)C1CC1**

ion formed,atom,proton affinity (eV)
COCC(=CC[NH3+])C1CC1,N,10.164

**COCC(=Cc1ccc(C(F)(F)F)cc1)C1CC1**

ion formed,atom,proton affinity (eV)
C[OH+]CC(=Cc1ccc(C(F)(F)F)cc1)C1CC1,O,8.660

**COCC(=Cc1ccccc1)C1CC1**

ion formed,atom,proton affinity (eV)
C[OH+]CC(=Cc1ccccc1)C1CC1,O,8.933

**COc1ccc(C(=CCl)C2CC2)cc1**

ion formed,atom,proton affinity (eV)
C[OH+]c1ccc(C(=CCl)C2CC2)cc1,O,8.150

**COc1ccc(C(=C[N+](=O)[O-])C2CC2)cc1**

ion formed,atom,proton affinity (eV)
C[OH+]c1ccc(C(=C[N+](=O)[O-])C2CC2)cc1,O,8.052

**CP(C)C(=CC(F)(F)F)C1CC1**

ion formed,atom,proton affinity (eV)
C[PH+](C)C(=CC(F)(F)F)C1CC1,P,9.747